Computed vibrations (isolated molecules, harmonic):

N[C@H](Cl)[C@@H]1NC[C@@H]1C#Cc1cncc2ncc(S(N)(=O)=O)nc12, C13H13ClN6O2S

Frequencies (harmonic, cm-1): 30, 51, 64, 70, 81, 89, 109, 114, 146, 148, 180, 196, 208, 255, 263, 276, 297, 311, 316, 328, 358, 363, 427, 445, 452, 490, 504, 516, 523, 530, 560, 567, 580, 591, 600, 617, 633, 656, 686, 709, 726, 768, 799, 827, 855, 878, 903, 914, 921, 944, 958, 972, 977, 1006, 1036, 1061, 1084, 1088, 1119, 1124, 1144, 1180, 1182, 1196, 1211, 1225, 1237, 1275, 1295, 1307, 1315, 1327, 1341, 1353, 1371, 1383, 1402, 1412, 1418, 1458, 1469, 1510, 1511, 1589, 1599, 1606, 1616, 1646, 2295, 3074, 3076, 3118, 3134, 3145, 3181, 3198, 3212, 3430, 3525, 3560, 3633, 3642
Zero-point energy: 700.4 kJ/mol
Entropy at 298.15 K (vibrations below 60 cm^-1 counted as 60): 617.4 J/(mol K)
Rotational constants (GHz): 0.282, 0.199, 0.124

N[C@H](Cl)Oc1cccc(OC/C=C\CO)c1O, C11H14ClNO4

Frequencies (harmonic, cm-1): 23, 33, 41, 55, 78, 90, 130, 161, 169, 202, 204, 240, 256, 266, 293, 324, 336, 364, 380, 425, 444, 504, 532, 562, 585, 593, 626, 681, 698, 727, 732, 753, 787, 798, 845, 868, 883, 890, 963, 969, 998, 1011, 1025, 1032, 1048, 1083, 1094, 1145, 1150, 1181, 1221, 1243, 1252, 1270, 1273, 1288, 1299, 1325, 1349, 1357, 1390, 1414, 1424, 1433, 1453, 1507, 1519, 1525, 1543, 1650, 1653, 1659, 1711, 2995, 3034, 3051, 3141, 3147, 3151, 3168, 3197, 3212, 3221, 3506, 3564, 3599, 3844
Zero-point energy: 645.2 kJ/mol
Entropy at 298.15 K (vibrations below 60 cm^-1 counted as 60): 558.8 J/(mol K)
Rotational constants (GHz): 0.744, 0.231, 0.190